Calculated electron affinities of radicals (gas phase, 298.15 K, from a machine-learned potential, ±0.02 eV)

radical,anion,electron affinity (eV)
[NH]NC1(NCCNCCO)CSCc2sc(N)nc21,[NH-]NC1(NCCNCCO)CSCc2sc(N)nc21,0.394
N[N]C1(NCCNCCO)CSCc2sc(N)nc21,N[N-]C1(NCCNCCO)CSCc2sc(N)nc21,0.626
NNC1([N]CCNCCO)CSCc2sc(N)nc21,NNC1([N-]CCNCCO)CSCc2sc(N)nc21,1.800
NNC1(NCC[N]CCO)CSCc2sc(N)nc21,NNC1(NCC[N-]CCO)CSCc2sc(N)nc21,1.432
[NH]c1nc2c(s1)CSCC2(NN)NCCNCCO,[NH-]c1nc2c(s1)CSCC2(NN)NCCNCCO,2.651
NNC1([S])CC(CO)C1,NNC1([S-])CC(CO)C1,2.669
NNC1(S)CC(C[O])C1,NNC1(S)CC(C[O-])C1,2.497
NNC1([S])CCNCC1,NNC1([S-])CCNCC1,2.490
NNC1(S)CC[N]CC1,NNC1(S)CC[N-]CC1,1.096
[NH]NC12CCC1CNC2,[NH-]NC12CCC1CNC2,0.421
N[N]C12CCC1CNC2,N[N-]C12CCC1CNC2,0.416
NNC12CCC1C[N]C2,NNC12CCC1C[N-]C2,1.078